Bonds broken and formed, computed (isolated molecules, 298.15 K, bond dissociation enthalpies in kJ/mol, ±2 kJ/mol)

C=CCc1ccnc(C(=O)OC)n1 + ammonia (N) -> COC(=O)c1nccc(N)n1 + propene (C=CC): ΔH -13.0 kJ/mol
  broken: C-C in C=CCc1ccnc(C(=O)OC)n1 355.8, N-H in ammonia (N) 448.6
  formed: C-N in COC(=O)c1nccc(N)n1 451.8, C-H in propene (C=CC) 365.6